Relaxed molecules: calculated positions (Å); atoms in the order of the SMILES, hydrogens last

## CP(C)COC(=O)/C=C\c1ccc([N+](=O)[O-])cc1

atom x y z
C1 -0.96 -3.07 1.59
P2 0.77 -2.48 1.65
C3 0.48 -0.71 2.01
C4 1.11 -2.39 -0.16
O5 0.09 -1.64 -0.85
C6 0.17 -1.65 -2.19
O7 1.00 -2.27 -2.81
C8 -0.90 -0.84 -2.82
C9 -1.28 0.39 -2.44
C10 -0.67 1.20 -1.37
C11 -1.50 1.91 -0.49
C12 -0.95 2.67 0.53
C13 0.43 2.73 0.65
N14 1.01 3.53 1.74
O15 2.23 3.53 1.84
O16 0.25 4.13 2.47
C17 1.27 2.06 -0.22
C18 0.72 1.30 -1.23
H19 -0.99 -4.10 1.23
H20 -1.37 -3.06 2.60
H21 -1.58 -2.45 0.95
H22 1.43 -0.16 1.95
H23 -0.23 -0.26 1.32
H24 0.11 -0.61 3.03
H25 1.17 -3.39 -0.57
H26 2.08 -1.90 -0.33
H27 -1.35 -1.30 -3.68
H28 -2.09 0.85 -2.98
H29 -2.57 1.85 -0.60
H30 -1.57 3.22 1.23
H31 2.34 2.15 -0.10
H32 1.36 0.78 -1.93

Bonds of each atom but hydrogen, with their lengths:
C1: P2 1.83, H19 1.09, H20 1.09, H21 1.09
P2: C1 1.83, C3 1.83, C4 1.84
C3: P2 1.83, H22 1.10, H23 1.09, H24 1.09
C4: P2 1.84, O5 1.44, H25 1.08, H26 1.10
O5: C4 1.44, C6 1.34
C6: O5 1.34, O7 1.21, C8 1.48
O7: C6 1.21
C8: C6 1.48, C9 1.34, H27 1.07
C9: C8 1.34, C10 1.47, H28 1.08
C10: C9 1.47, C11 1.40, C18 1.40
C11: C10 1.40, C12 1.39, H29 1.08
C12: C11 1.39, C13 1.39, H30 1.08
C13: C12 1.39, N14 1.47, C17 1.38
N14: C13 1.47, O15 1.22, O16 1.21
O15: N14 1.22
O16: N14 1.21
C17: C13 1.38, C18 1.38, H31 1.08
C18: C10 1.40, C17 1.38, H32 1.08

Double bonds: C6=O7, C8=C9, N14=O15
Aromatic bonds: C10:C11, C10:C18, C11:C12, C12:C13, C13:C17, C17:C18

Angles: C1–P2–C3 100°, C1–P2–C4 99°, C3–P2–C4 100°, P2–C4–O5 111°, C4–O5–C6 116°, O5–C6–O7 124°, O5–C6–C8 112°, O7–C6–C8 124°, C6–C8–C9 126°, C8–C9–C10 126°, C9–C10–C11 119°, C9–C10–C18 121°, C11–C10–C18 119°, C10–C11–C12 120°, C11–C12–C13 119°, C12–C13–N14 119°, C12–C13–C17 122°, N14–C13–C17 119°, C13–N14–O15 117°, C13–N14–O16 118°, O15–N14–O16 125°, C13–C17–C18 119°, C10–C18–C17 121°

## CP(C)[C@H]1O[C@H]1c1ccncc1

atom x y z
C1 0.24 -0.36 -3.41
P2 -0.34 -0.22 -1.67
C3 -0.68 -2.00 -1.32
C4 1.31 -0.18 -0.87
O5 1.85 1.12 -0.56
C6 1.50 0.27 0.53
C7 0.37 0.69 1.40
C8 0.06 -0.06 2.53
C9 -1.00 0.34 3.33
N10 -1.75 1.42 3.08
C11 -1.44 2.13 1.99
C12 -0.40 1.81 1.13
H13 0.71 0.57 -3.70
H14 0.96 -1.18 -3.54
H15 -0.61 -0.54 -4.06
H16 -1.54 -2.32 -1.91
H17 0.17 -2.64 -1.56
H18 -0.94 -2.12 -0.27
H19 2.05 -0.87 -1.26
H20 2.35 -0.15 1.05
H21 0.64 -0.93 2.80
H22 -1.26 -0.22 4.21
H23 -2.05 3.00 1.80
H24 -0.19 2.42 0.26

Bonds of each atom but hydrogen, with their lengths:
C1: P2 1.84, H13 1.08, H14 1.10, H15 1.09
P2: C1 1.84, C3 1.85, C4 1.83
C3: P2 1.85, H16 1.09, H17 1.09, H18 1.09
C4: P2 1.83, O5 1.44, C6 1.48, H19 1.08
O5: C4 1.44, C6 1.43
C6: C4 1.48, O5 1.43, C7 1.49, H20 1.08
C7: C6 1.49, C8 1.39, C12 1.39
C8: C7 1.39, C9 1.39, H21 1.08
C9: C8 1.39, N10 1.34, H22 1.07
N10: C9 1.34, C11 1.34
C11: N10 1.34, C12 1.39, H23 1.08
C12: C7 1.39, C11 1.39, H24 1.08

Aromatic bonds: C7:C8, C7:C12, C8:C9, C9:N10, N10:C11, C11:C12

Angles: C1–P2–C3 99°, C1–P2–C4 98°, C3–P2–C4 96°, P2–C4–O5 117°, P2–C4–C6 122°, O5–C4–C6 58°, C4–O5–C6 62°, C4–C6–O5 59°, C4–C6–C7 123°, O5–C6–C7 118°, C6–C7–C8 119°, C6–C7–C12 122°, C8–C7–C12 118°, C7–C8–C9 119°, C8–C9–N10 124°, C9–N10–C11 117°, N10–C11–C12 124°, C7–C12–C11 119°

## N#C[C@H]1C[C@H]1/C=C/[C@H]1CO1

atom x y z
N1 -2.68 0.01 -0.96
C2 -1.81 0.72 -1.25
C3 -0.71 1.59 -1.59
C4 -0.04 2.36 -0.47
C5 0.68 1.21 -1.08
C6 0.85 -0.08 -0.37
C7 0.67 -0.27 0.93
C8 0.73 -1.60 1.56
C9 -0.31 -2.60 1.30
O10 0.98 -2.71 0.70
H11 -0.78 2.05 -2.56
H12 0.29 3.36 -0.71
H13 -0.47 2.24 0.51
H14 1.46 1.46 -1.79
H15 1.09 -0.94 -0.99
H16 0.44 0.56 1.59
H17 1.25 -1.66 2.52
H18 -1.11 -2.33 0.61
H19 -0.54 -3.35 2.04

Bonds of each atom but hydrogen, with their lengths:
N1: C2 1.16
C2: N1 1.16, C3 1.44
C3: C2 1.44, C4 1.52, C5 1.53, H11 1.08
C4: C3 1.52, C5 1.49, H12 1.08, H13 1.08
C5: C3 1.53, C4 1.49, C6 1.48, H14 1.08
C6: C5 1.48, C7 1.33, H15 1.09
C7: C6 1.33, C8 1.47, H16 1.09
C8: C7 1.47, C9 1.47, O10 1.43, H17 1.09
C9: C8 1.47, O10 1.43, H18 1.09, H19 1.08
O10: C8 1.43, C9 1.43

Double bond: C6=C7
Triple bond: N1#C2

Angles: N1–C2–C3 179°, C2–C3–C4 118°, C2–C3–C5 118°, C4–C3–C5 59°, C3–C4–C5 61°, C3–C5–C4 60°, C3–C5–C6 119°, C4–C5–C6 122°, C5–C6–C7 125°, C6–C7–C8 123°, C7–C8–C9 121°, C7–C8–O10 117°, C9–C8–O10 59°, C8–C9–O10 59°, C8–O10–C9 62°

## FCSSCc1ccncc1

atom x y z
F1 -0.68 -3.03 -0.77
C2 0.64 -3.33 -0.46
S3 1.47 -1.96 0.32
S4 1.84 -0.74 -1.26
C5 0.26 0.14 -1.49
C6 -0.15 0.92 -0.28
C7 -1.15 0.45 0.57
C8 -1.48 1.20 1.70
N9 -0.89 2.35 2.02
C10 0.06 2.79 1.20
C11 0.47 2.12 0.05
H12 1.15 -3.60 -1.39
H13 0.64 -4.16 0.25
H14 0.46 0.80 -2.33
H15 -0.50 -0.58 -1.77
H16 -1.66 -0.48 0.36
H17 -2.25 0.85 2.37
H18 0.53 3.73 1.47
H19 1.25 2.53 -0.56

Bonds of each atom but hydrogen, with their lengths:
F1: C2 1.39
C2: F1 1.39, S3 1.78, H12 1.09, H13 1.09
S3: C2 1.78, S4 2.03
S4: S3 2.03, C5 1.82
C5: S4 1.82, C6 1.50, H14 1.09, H15 1.08
C6: C5 1.50, C7 1.39, C11 1.39
C7: C6 1.39, C8 1.40, H16 1.08
C8: C7 1.40, N9 1.33, H17 1.08
N9: C8 1.33, C10 1.33
C10: N9 1.33, C11 1.39, H18 1.09
C11: C6 1.39, C10 1.39, H19 1.07

Aromatic bonds: C6:C7, C6:C11, C7:C8, C8:N9, N9:C10, C10:C11

Angles: F1–C2–S3 112°, C2–S3–S4 102°, S3–S4–C5 103°, S4–C5–C6 113°, C5–C6–C7 121°, C5–C6–C11 121°, C7–C6–C11 118°, C6–C7–C8 119°, C7–C8–N9 124°, C8–N9–C10 117°, N9–C10–C11 124°, C6–C11–C10 119°

## C#CCC#CCOc1ccccc1

atom x y z
C1 -1.88 -4.00 0.29
C2 -2.40 -2.95 0.57
C3 -3.05 -1.69 0.92
C4 -2.09 -0.65 1.29
C5 -1.29 0.20 1.59
C6 -0.30 1.22 1.95
O7 0.06 2.06 0.87
C8 0.86 1.53 -0.11
C9 1.26 2.42 -1.10
C10 2.08 1.98 -2.13
C11 2.51 0.66 -2.18
C12 2.10 -0.22 -1.19
C13 1.27 0.20 -0.15
H14 -1.41 -4.92 0.03
H15 -3.75 -1.85 1.74
H16 -3.64 -1.34 0.07
H17 -0.72 1.89 2.70
H18 0.59 0.75 2.38
H19 0.91 3.44 -1.05
H20 2.38 2.68 -2.90
H21 3.15 0.32 -2.98
H22 2.42 -1.25 -1.22
H23 0.95 -0.51 0.60

Bonds of each atom but hydrogen, with their lengths:
C1: C2 1.20, H14 1.07
C2: C1 1.20, C3 1.46
C3: C2 1.46, C4 1.46, H15 1.09, H16 1.09
C4: C3 1.46, C5 1.21
C5: C4 1.21, C6 1.47
C6: C5 1.47, O7 1.41, H17 1.09, H18 1.09
O7: C6 1.41, C8 1.37
C8: O7 1.37, C9 1.39, C13 1.39
C9: C8 1.39, C10 1.39, H19 1.08
C10: C9 1.39, C11 1.39, H20 1.08
C11: C10 1.39, C12 1.39, H21 1.08
C12: C11 1.39, C13 1.40, H22 1.08
C13: C8 1.39, C12 1.40, H23 1.08

Triple bonds: C1#C2, C4#C5
Aromatic bonds: C8:C9, C8:C13, C9:C10, C10:C11, C11:C12, C12:C13

Angles: C1–C2–C3 179°, C2–C3–C4 112°, C3–C4–C5 179°, C4–C5–C6 179°, C5–C6–O7 113°, C6–O7–C8 118°, O7–C8–C9 115°, O7–C8–C13 124°, C9–C8–C13 120°, C8–C9–C10 120°, C9–C10–C11 121°, C10–C11–C12 119°, C11–C12–C13 121°, C8–C13–C12 119°

## C#CC[C@H]1C[C@@H]1/C=C\S(C)(=O)=O

atom x y z
C1 -3.15 0.23 -0.74
C2 -2.63 -0.28 0.22
C3 -1.97 -0.87 1.39
C4 -0.73 -0.10 1.77
C5 0.41 -0.81 2.43
C6 0.54 -0.37 0.99
C7 1.41 0.77 0.69
C8 2.02 1.05 -0.47
S9 1.91 0.07 -1.93
C10 0.32 0.49 -2.58
O11 1.88 -1.32 -1.58
O12 2.90 0.57 -2.83
H13 -3.63 0.66 -1.58
H14 -1.71 -1.90 1.17
H15 -2.67 -0.89 2.22
H16 -0.89 0.92 2.06
H17 0.31 -1.88 2.61
H18 0.98 -0.28 3.17
H19 0.49 -1.15 0.25
H20 1.55 1.47 1.50
H21 2.62 1.94 -0.60
H22 0.30 1.55 -2.81
H23 0.21 -0.10 -3.49
H24 -0.45 0.22 -1.86

Bonds of each atom but hydrogen, with their lengths:
C1: C2 1.21, H13 1.06
C2: C1 1.21, C3 1.47
C3: C2 1.47, C4 1.51, H14 1.08, H15 1.09
C4: C3 1.51, C5 1.50, C6 1.51, H16 1.07
C5: C4 1.50, C6 1.51, H17 1.09, H18 1.07
C6: C4 1.51, C5 1.51, C7 1.47, H19 1.08
C7: C6 1.47, C8 1.34, H20 1.08
C8: C7 1.34, S9 1.76, H21 1.08
S9: C8 1.76, C10 1.77, O11 1.43, O12 1.43
C10: S9 1.77, H22 1.08, H23 1.09, H24 1.09
O11: S9 1.43
O12: S9 1.43

Double bonds: C7=C8, S9=O11, S9=O12
Triple bond: C1#C2

Angles: C1–C2–C3 178°, C2–C3–C4 111°, C3–C4–C5 120°, C3–C4–C6 118°, C5–C4–C6 60°, C4–C5–C6 60°, C4–C6–C5 59°, C4–C6–C7 118°, C5–C6–C7 118°, C6–C7–C8 128°, C7–C8–S9 125°, C8–S9–C10 103°, C8–S9–O11 110°, C8–S9–O12 107°, C10–S9–O11 108°, C10–S9–O12 108°, O11–S9–O12 121°

## CC(=O)NC/C=C\c1cccs1

atom x y z
C1 -1.41 -2.34 1.32
C2 -0.07 -2.00 0.73
O3 0.39 -2.58 -0.24
N4 0.59 -0.97 1.33
C5 1.85 -0.46 0.83
C6 1.93 1.04 0.96
C7 1.16 1.93 0.30
C8 0.14 1.70 -0.70
C9 -0.25 0.56 -1.38
C10 -1.30 0.81 -2.30
C11 -1.70 2.12 -2.32
S12 -0.79 3.06 -1.22
H13 -2.18 -2.02 0.61
H14 -1.60 -1.87 2.28
H15 -1.48 -3.42 1.42
H16 0.14 -0.48 2.08
H17 2.68 -0.91 1.38
H18 1.94 -0.79 -0.20
H19 2.65 1.43 1.66
H20 1.33 2.98 0.54
H21 0.18 -0.41 -1.25
H22 -1.74 0.05 -2.93
H23 -2.47 2.58 -2.92

Bonds of each atom but hydrogen, with their lengths:
C1: C2 1.50, H13 1.10, H14 1.09, H15 1.09
C2: C1 1.50, O3 1.22, N4 1.36
O3: C2 1.22
N4: C2 1.36, C5 1.45, H16 1.00
C5: N4 1.45, C6 1.51, H17 1.09, H18 1.09
C6: C5 1.51, C7 1.35, H19 1.08
C7: C6 1.35, C8 1.45, H20 1.09
C8: C7 1.45, C9 1.38, S12 1.73
C9: C8 1.38, C10 1.42, H21 1.07
C10: C9 1.42, C11 1.37, H22 1.08
C11: C10 1.37, S12 1.71, H23 1.08
S12: C8 1.73, C11 1.71

Double bonds: C2=O3, C6=C7
Aromatic bonds: C8:C9, C8:S12, C9:C10, C10:C11, C11:S12

Angles: C1–C2–O3 123°, C1–C2–N4 115°, O3–C2–N4 122°, C2–N4–C5 122°, N4–C5–C6 112°, C5–C6–C7 126°, C6–C7–C8 129°, C7–C8–C9 132°, C7–C8–S12 118°, C9–C8–S12 110°, C8–C9–C10 112°, C9–C10–C11 113°, C10–C11–S12 111°, C8–S12–C11 93°

## C=C[C@H](N/C=C\C1CC1)[C@H]1CO1

atom x y z
C1 3.38 -0.22 1.55
C2 2.48 0.54 0.94
C3 0.99 0.37 1.10
N4 0.33 0.32 -0.19
C5 0.63 -0.74 -1.03
C6 -0.24 -1.31 -1.88
C7 -1.66 -0.89 -1.98
C8 -2.56 -1.02 -0.78
C9 -2.74 -1.93 -1.96
C10 0.45 1.54 1.89
C11 0.03 2.79 1.25
O12 -0.94 1.84 1.72
H13 3.08 -1.05 2.19
H14 4.44 -0.05 1.43
H15 2.78 1.35 0.30
H16 0.81 -0.54 1.70
H17 -0.67 0.48 -0.09
H18 1.65 -1.08 -0.98
H19 0.13 -2.08 -2.55
H20 -1.86 -0.03 -2.61
H21 -2.13 -1.45 0.11
H22 -3.31 -0.26 -0.61
H23 -3.61 -1.79 -2.59
H24 -2.42 -2.96 -1.84
H25 0.79 1.58 2.92
H26 0.07 3.71 1.81
H27 0.10 2.87 0.17

Bonds of each atom but hydrogen, with their lengths:
C1: C2 1.33, H13 1.09, H14 1.08
C2: C1 1.33, C3 1.51, H15 1.08
C3: C2 1.51, N4 1.45, C10 1.51, H16 1.10
N4: C3 1.45, C5 1.39, H17 1.02
C5: N4 1.39, C6 1.34, H18 1.08
C6: C5 1.34, C7 1.48, H19 1.09
C7: C6 1.48, C8 1.51, C9 1.50, H20 1.08
C8: C7 1.51, C9 1.50, H21 1.08, H22 1.08
C9: C7 1.50, C8 1.50, H23 1.08, H24 1.09
C10: C3 1.51, C11 1.47, O12 1.43, H25 1.09
C11: C10 1.47, O12 1.44, H26 1.08, H27 1.09
O12: C10 1.43, C11 1.44

Double bonds: C1=C2, C5=C6

Angles: C1–C2–C3 124°, C2–C3–N4 111°, C2–C3–C10 109°, N4–C3–C10 109°, C3–N4–C5 118°, N4–C5–C6 125°, C5–C6–C7 123°, C6–C7–C8 120°, C6–C7–C9 119°, C8–C7–C9 60°, C7–C8–C9 60°, C7–C9–C8 60°, C3–C10–C11 122°, C3–C10–O12 117°, C11–C10–O12 59°, C10–C11–O12 59°, C10–O12–C11 61°